Conformers (computed, gas phase, atoms numbered as in the SMILES, hydrogens last, machine-learned potential, ±0.4 kJ/mol):

COCC=N:

conformer,shape,ΔE (kJ/mol)
1,C1-O2-C3-C4 -179°; O2-C3-C4-N5 0°; hydrogen bond N5-H···O2 2.20 Å,0.0
2,C1-O2-C3-C4 84°; O2-C3-C4-N5 8°; hydrogen bond N5-H···O2 2.28 Å,2.5
3,C1-O2-C3-C4 178°; O2-C3-C4-N5 144°,4.8
4,C1-O2-C3-C4 -73°; O2-C3-C4-N5 134°,5.1
5,C1-O2-C3-C4 -69°; O2-C3-C4-N5 135°,8.9

CP(C)C=N:

conformer,shape,ΔE (kJ/mol)
1,C1-P2-C4-N5 23°,0.0
2,C1-P2-C4-N5 130°,4.5
3,C1-P2-C4-N5 51°,15.3